## Reaction energies, calculated (isolated molecules, 298.15 K, ±2 kJ/mol)

reaction,ΔH (kJ/mol),Gibbs energy of reaction (kJ/mol)
SCNCC1CC1 + [H][H] ⇌ CCCCNCS,-144.9,-110.8
SCNCC1CC1 + C ⇌ CC1CC1 + CNCS,21.7,13.6
SCNCC1CC1 + [H][H] ⇌ CC(C)CNCS,-155.9,-122.8
SCNCC1CC1 + ClCl ⇌ SC(Cl)NCC1CC1 + Cl,-132.1,-128.2
COS(=O)(=O)OCC=O + C#N ⇌ COS(=O)(=O)OCC(O)C#N,-60.6,-11.4
COS(=O)(=O)OCC=O + C ⇌ C=O + CCOS(=O)(=O)OC,24.6,19.5
COS(=O)(=O)OCC=O + O ⇌ CO + O=CCOS(=O)(=O)O,8.2,8.6
COS(=O)(=O)OCC=O + OO ⇌ COS(=O)(=O)OCC(=O)O + O,-371.1,-363.4
OCCN1CCNC1 + C ⇌ CCO + CN1CCNC1,24.8,15.4
OCCN1CCNC1 + C ⇌ CCN1CCNC1 + CO,31.6,22.6
OCCN1CCNC1 ⇌ C=CN1CCNC1 + O,21.2,-25.6
OCCN1CCNC1 + ClCl ⇌ OCCN1CCNC1Cl + Cl,-164.5,-164.6
CCC1CNCN1 + ClCl ⇌ CCC1(Cl)CNCN1 + Cl,-154.8,-152.3
CCC1CNCN1 + C ⇌ CC + CC1CNCN1,13.4,8.9
CCC1CNCN1 + ClCl ⇌ CCC1CNC(Cl)N1 + Cl,-161.8,-160.5